Dissociation curves (calculated, gas phase, molecules kept rigid in the shapes that they have in contact, zero with the same shapes far apart, machine-learned potential, ±0.1 kcal/mol)

**c1cc[nH]c1 and N#N, C···N**

distance (Å),energy (kcal/mol)
2.92,-0.5
3.12,-1.5
3.32,-1.7
3.52,-1.5
3.72,-1.3
4.02,-1.0
4.32,-0.7
4.82,-0.4
5.32,-0.3
6.32,-0.1
7.32,0.0
9.32,0.0

**CP(C)C1CC1 and Clc1ccccc1, C···Cl**

distance (Å),energy (kcal/mol)
3.82,-2.3
4.02,-4.1
4.22,-4.5
4.42,-4.3
4.62,-3.7
4.92,-2.9
5.22,-2.2
5.72,-1.3
6.22,-0.8
7.22,-0.4
8.22,-0.2
10.22,0.0

**CCCCF and N#Cc1ccccc1, C···C**

distance (Å),energy (kcal/mol)
3.20,-2.7
3.40,-4.2
3.60,-4.6
3.80,-4.4
4.00,-3.9
4.30,-3.1
4.60,-2.4
5.10,-1.6
5.60,-1.0
6.60,-0.5
7.60,-0.3
9.60,-0.1